Reaction enthalpies from bond strengths (calculated, gas phase, 298.15 K, bond dissociation enthalpies in kJ/mol, ±2 kJ/mol)

C#CCC1=CC(c2cccs2)C1 + O -> C#CCO + C1=CC(c2cccs2)C1; broken C-C in C#CCC1=CC(c2cccs2)C1 388, O-H in O 496; formed C-O in C#CCO 337, C-H in C1=CC(c2cccs2)C1 469; ΔH 884 - 806 = 78 kJ/mol